Calculated positions (Å) and forces (meV/Å, ±9), distorted molecules. Atoms in the order of the SMILES, hydrogens last

# C=CC/C=C/[C@@H](OC=C)C(C)C

Energy above the relaxed shape: 2543 meV

30
positions, forces
C -1.625 2.581 -2.362 73 25 19
C -0.533 3.235 -1.968 -118 -97 -2
C 0.507 2.692 -1.026 243 -312 -72
C 0.066 1.480 -0.269 -4568 8640 1229
C 0.376 0.323 -0.171 10048 -7380 -6520
C 0.203 -0.930 0.402 -2387 -2132 2638
O -0.103 -1.997 -0.503 242 575 -103
C -1.305 -1.979 -1.123 -55 21 -48
C -2.304 -1.105 -0.989 18 -30 -7
C 1.301 -1.457 1.325 163 234 -109
C 1.716 -0.389 2.330 -32 4 1
C 0.841 -2.718 2.046 -54 40 -39
H -1.837 1.577 -2.019 -18 -1 2
H -2.322 3.033 -3.051 -4 1 -9
H -0.348 4.233 -2.351 29 -20 23
H 0.777 3.481 -0.317 -39 -97 44
H 1.417 2.465 -1.585 41 -90 -5
H -0.778 1.612 0.402 -664 1176 211
H 1.457 0.121 -1.057 -2427 362 2033
H -0.684 -0.703 1.007 -482 -998 756
H -1.386 -2.827 -1.789 9 2 12
H -2.264 -0.240 -0.350 -23 9 9
H -3.204 -1.278 -1.558 -3 6 7
H 2.158 -1.704 0.690 -30 53 -20
H 2.099 0.504 1.841 23 6 -17
H 2.488 -0.776 2.993 -6 4 -11
H 0.863 -0.096 2.946 16 -7 -1
H -0.026 -2.499 2.673 -6 0 9
H 0.565 -3.500 1.345 -1 -16 -7
H 1.633 -3.095 2.693 12 22 -24

Bond to hydrogen, length, relaxed length, force on H away from its neighbour:
C1–H13 1.082 1.082 5
C1–H14 1.079 1.079 9
C2–H15 1.085 1.085 -22
C3–H16 1.095 1.095 -51
C3–H17 1.092 1.092 55
C4–H18 1.086 1.086 789
C5–H19 1.412 1.086 -3185
C6–H20 1.097 1.097 600
C8–H21 1.081 1.081 -10
C9–H22 1.076 1.076 12
C9–H23 1.079 1.079 -2
C10–H24 1.095 1.095 -24
C11–H25 1.088 1.088 21
C11–H26 1.089 1.089 -12
C11–H27 1.092 1.092 -15
C12–H28 1.092 1.092 10
C12–H29 1.086 1.086 16
C12–H30 1.090 1.090 -13

# CN(C)[C@@H]1C[C@@H]1c1ccc([N+](=O)[O-])cc1

Energy above the relaxed shape: 6226 meV

29
positions, forces
C -0.071 3.164 -1.304 1435 -1345 -7089
N -0.280 1.790 -1.060 1554 -3086 -575
C -0.202 0.807 -2.278 -2853 5078 1197
C -1.438 1.579 -0.340 -2425 202 40
C -1.398 1.802 1.099 6250 -835 707
C -1.534 0.364 0.758 -1502 2536 -2279
C -0.570 -0.642 0.850 -1020 -2587 -654
C -0.806 -2.102 0.681 -6948 3527 152
C 0.067 -3.056 0.909 -336 -192 -2022
C 1.390 -2.614 0.800 -1894 -8809 1297
N 2.312 -3.741 0.932 4935 -1871 -797
O 1.929 -4.999 0.779 1267 5040 777
O 3.600 -3.370 1.070 -4773 -2002 -353
C 1.653 -1.404 0.900 6148 10087 2444
C 0.659 -0.282 1.032 8799 -147 -1376
H -0.787 3.657 -2.086 589 -633 1569
H 0.077 3.670 -0.471 22 2448 3842
H 0.937 3.208 -1.855 -1228 213 677
H -0.322 -0.177 -2.027 217 -2332 1181
H -1.171 1.118 -2.734 703 -549 -870
H 0.624 1.032 -2.890 953 187 -588
H -2.383 2.037 -0.848 999 -1520 701
H -0.237 2.004 1.458 -3310 -94 -610
H -2.143 2.249 1.610 -2168 1483 1547
H -2.486 0.002 0.761 -2739 -735 185
H -2.024 -2.324 0.440 3521 290 874
H -0.298 -4.024 0.720 336 -1281 250
H 2.914 -1.088 1.157 -4033 -1030 -1207
H 1.289 0.727 0.854 -2497 -2045 981

Bond to hydrogen, length, relaxed length, force on H away from its neighbour:
C1–H16 1.169 1.101 -1677
C1–H17 0.986 1.088 4506
C1–H18 1.150 1.090 -1393
C3–H19 1.023 1.089 2508
C3–H20 1.115 1.101 -408
C3–H21 1.052 1.088 1130
C4–H22 1.167 1.091 -1711
C5–H23 1.232 1.080 -3313
C5–H24 1.008 1.080 3044
C6–H25 1.019 1.082 2822
C8–H26 1.261 1.081 -3618
C9–H27 1.052 1.077 1018
C14–H28 1.325 1.078 -4317
C15–H29 1.203 1.078 -3169